# Deprotonation enthalpies (computed, isolated molecules, 298.15 K, from a machine-learned potential, ±2 kJ/mol)

## CC(=O)OCC#CCS(C)(=O)=O

ion formed	atom	deprotonation enthalpy (kJ/mol)
CC(=O)OCC#C[CH-]S(C)(=O)=O	C	1448
[CH2-]C(=O)OCC#CCS(C)(=O)=O	C	1497
[CH2-]S(=O)(=O)CC#CCOC(C)=O	C	1519

## CC(=O)NCCc1ccccc1

ion formed	atom	deprotonation enthalpy (kJ/mol)
CC(=O)[N-]CCc1ccccc1	N	1495
[CH2-]C(=O)NCCc1ccccc1	C	1561

## OCc1ccc(C(F)(F)F)cn1

ion formed	atom	deprotonation enthalpy (kJ/mol)
[O-]Cc1ccc(C(F)(F)F)cn1	O	1516

## COP(=O)(OC)C(C)CNC(C)=O

ion formed	atom	deprotonation enthalpy (kJ/mol)
COP(=O)(OC)C(C)C[N-]C(C)=O	N	1475
[CH2-]C(=O)NCC(C)P(=O)(OC)OC	C	1547

## CC(C)c1ccc2nc(S)[nH]c2c1

ion formed	atom	deprotonation enthalpy (kJ/mol)
CC(C)c1ccc2nc([S-])[nH]c2c1	S	1369
CC(C)c1ccc2nc(S)[n-]c2c1	N	1401